Reaction enthalpies from bond strengths, computed (isolated molecules, 298.15 K, bond dissociation enthalpies in kJ/mol, machine-learned potential, ±1.9 kJ/mol):

CNC(=O)CC#N + ammonia, N → N#CCN + CNC=O; broken C-C in CNC(=O)CC#N 337.0, N-H in ammonia, N 448.6; formed C-N in N#CCN 325.7, C-H in CNC=O 394.3; ΔH 785.6 - 720.0 = 65.6 kJ/mol

CNC(=O)CC(C)=O + chlorine, ClCl → acetyl chloride, CC(=O)Cl + CNC(=O)CCl; broken C-C in CNC(=O)CC(C)=O 339.8, Cl-Cl in chlorine, ClCl 242.0; formed C-Cl in acetyl chloride, CC(=O)Cl 352.4, C-Cl in CNC(=O)CCl 336.9; ΔH 581.8 - 689.3 = -107.5 kJ/mol

CNC(=O)CC(C)C + hydrogen chloride, Cl → CNC(=O)CC(C)(C)Cl + hydrogen, [H][H]; broken C-H in CNC(=O)CC(C)C 406.7, Cl-H in hydrogen chloride, Cl 431.1; formed C-Cl in CNC(=O)CC(C)(C)Cl 356.0, H-H in hydrogen, [H][H] 435.4; ΔH 837.8 - 791.4 = 46.4 kJ/mol

CNC(=O)CCCl + ammonia, N → CNC(=O)C(N)CCl + hydrogen, [H][H]; broken C-H in CNC(=O)CCCl 399.3, N-H in ammonia, N 448.6; formed C-N in CNC(=O)C(N)CCl 353.7, H-H in hydrogen, [H][H] 435.4; ΔH 847.9 - 789.1 = 58.8 kJ/mol

CNC(=O)CCN + ammonia, N → methylamine, CN + NCCC(N)=O; broken C-N in CNC(=O)CCN 400.1, N-H in ammonia, N 448.6; formed C-N in methylamine, CN 352.4, N-H in NCCC(N)=O 472.9; ΔH 848.7 - 825.3 = 23.4 kJ/mol